Conformers of OCCCS[C@@H]1C[C@@H](Cl)N(B(O)O)S1, calculated (gas phase, atoms numbered as in the SMILES, hydrogens last, ±0.1 kcal/mol)

conformer: shape, ΔE (kcal/mol)
- 1: H15-O1-C2-C3 -77°; O1-C2-C3-C4 67°; C2-C3-C4-S5 -173°; C3-C4-S5-C6 154°; C4-S5-C6-C7 65°; hydrogen bond O1-H···O13 2.24 Å, 0.00
- 2: H15-O1-C2-C3 62°; O1-C2-C3-C4 177°; C2-C3-C4-S5 -179°; C3-C4-S5-C6 105°; C4-S5-C6-C7 69°, 1.78
- 3: H15-O1-C2-C3 -173°; O1-C2-C3-C4 -173°; C2-C3-C4-S5 -62°; C3-C4-S5-C6 -174°; C4-S5-C6-C7 -81°, 5.92
- 4: H15-O1-C2-C3 -75°; O1-C2-C3-C4 65°; C2-C3-C4-S5 178°; C3-C4-S5-C6 -75°; C4-S5-C6-C7 -86°, 5.95
- 5: H15-O1-C2-C3 77°; O1-C2-C3-C4 -66°; C2-C3-C4-S5 -178°; C3-C4-S5-C6 -76°; C4-S5-C6-C7 -85°, 6.08